Conformers, calculated (gas phase, atoms numbered as in the SMILES, hydrogens last, from a machine-learned potential, ±0.1 kcal/mol):

Nc1ccc(C[C@@H](Br)C(=O)O)cc1

| conformer | shape | ΔE (kcal/mol) |
| --- | --- | --- |
| 1 | H14-N1-C2-C3 27°; C4-C5-C6-C7 95°; C5-C6-C7-Br8 173°; C6-C7-C9-O10 -32°; C7-C9-O11-H21 178° | 0.00 |
| 2 | H14-N1-C2-C3 -156°; C4-C5-C6-C7 99°; C5-C6-C7-Br8 177°; C6-C7-C9-O10 132°; C7-C9-O11-H21 -179° | 0.77 |
| 3 | H14-N1-C2-C3 -156°; C4-C5-C6-C7 77°; C5-C6-C7-Br8 67°; C6-C7-C9-O10 -23°; C7-C9-O11-H21 178° | 1.26 |
| 4 | H14-N1-C2-C3 -28°; C4-C5-C6-C7 79°; C5-C6-C7-Br8 67°; C6-C7-C9-O10 129°; C7-C9-O11-H21 -180° | 1.63 |
| 5 | H14-N1-C2-C3 -157°; C4-C5-C6-C7 96°; C5-C6-C7-Br8 -66°; C6-C7-C9-O10 67°; C7-C9-O11-H21 -2° | 2.44 |

Nc1ccc(C[C@@H](Br)[C@H]2CO2)cc1

| conformer | shape | ΔE (kcal/mol) |
| --- | --- | --- |
| 1 | H14-N1-C2-C3 157°; C4-C5-C6-C7 101°; C5-C6-C7-Br8 174°; C6-C7-C9-C10 92° | 0.00 |
| 2 | H14-N1-C2-C3 -28°; C4-C5-C6-C7 75°; C5-C6-C7-Br8 70°; C6-C7-C9-C10 -23° | 0.89 |
| 3 | H14-N1-C2-C3 156°; C4-C5-C6-C7 96°; C5-C6-C7-Br8 176°; C6-C7-C9-C10 -135° | 0.96 |
| 4 | H14-N1-C2-C3 -28°; C4-C5-C6-C7 74°; C5-C6-C7-Br8 67°; C6-C7-C9-C10 93° | 1.31 |
| 5 | H14-N1-C2-C3 -27°; C4-C5-C6-C7 91°; C5-C6-C7-Br8 -71°; C6-C7-C9-C10 88° | 1.39 |

Nc1ccc(C[C@@H](N)Br)cc1

| conformer | shape | ΔE (kcal/mol) |
| --- | --- | --- |
| 1 | H12-N1-C2-C3 26°; C4-C5-C6-C7 87°; C5-C6-C7-N8 -53°; C6-C7-N8-H19 56° | 0.00 |
| 2 | H12-N1-C2-C3 -156°; C4-C5-C6-C7 103°; C5-C6-C7-N8 171°; C6-C7-N8-H19 57° | 1.15 |
| 3 | H12-N1-C2-C3 -27°; C4-C5-C6-C7 88°; C5-C6-C7-N8 70°; C6-C7-N8-H19 -177° | 1.41 |
| 4 | H12-N1-C2-C3 27°; C4-C5-C6-C7 80°; C5-C6-C7-N8 64°; C6-C7-N8-H19 -173° | 4.32 |
| 5 | H12-N1-C2-C3 27°; C4-C5-C6-C7 78°; C5-C6-C7-N8 62°; C6-C7-N8-H19 50° | 5.26 |

O=C(O)[C@@H](Br)CCO

| conformer | shape | ΔE (kcal/mol) |
| --- | --- | --- |
| 1 | O1-C2-O3-H9 3°; O1-C2-C4-Br5 -101°; C2-C4-C6-C7 176°; C4-C6-C7-O8 -58°; C6-C7-O8-H15 173° | 0.00 |
| 2 | O1-C2-O3-H9 2°; O1-C2-C4-Br5 -100°; C2-C4-C6-C7 69°; C4-C6-C7-O8 58°; C6-C7-O8-H15 72° | 0.62 |
| 3 | O1-C2-O3-H9 3°; O1-C2-C4-Br5 -103°; C2-C4-C6-C7 172°; C4-C6-C7-O8 -59°; C6-C7-O8-H15 -72° | 0.77 |
| 4 | O1-C2-O3-H9 -3°; O1-C2-C4-Br5 104°; C2-C4-C6-C7 62°; C4-C6-C7-O8 61°; C6-C7-O8-H15 -174° | 1.20 |
| 5 | O1-C2-O3-H9 2°; O1-C2-C4-Br5 -97°; C2-C4-C6-C7 68°; C4-C6-C7-O8 178°; C6-C7-O8-H15 69° | 1.76 |

O=C(O)[C@@H](Br)Cc1ccc(C(F)(F)F)cc1

| conformer | shape | ΔE (kcal/mol) |
| --- | --- | --- |
| 1 | O1-C2-O3-H17 2°; O1-C2-C4-Br5 -92°; C2-C4-C6-C7 69°; C4-C6-C7-C8 83°; C9-C10-C11-F12 -89° | 0.00 |
| 2 | O1-C2-O3-H17 3°; O1-C2-C4-Br5 -101°; C2-C4-C6-C7 175°; C4-C6-C7-C8 101°; C9-C10-C11-F12 90° | 1.00 |
| 3 | O1-C2-O3-H17 -2°; O1-C2-C4-Br5 105°; C2-C4-C6-C7 62°; C4-C6-C7-C8 79°; C9-C10-C11-F12 89° | 1.07 |
| 4 | O1-C2-O3-H17 -2°; O1-C2-C4-Br5 105°; C2-C4-C6-C7 62°; C4-C6-C7-C8 -99°; C9-C10-C11-F12 -57° | 1.12 |
| 5 | O1-C2-O3-H17 -2°; O1-C2-C4-Br5 108°; C2-C4-C6-C7 173°; C4-C6-C7-C8 -77°; C9-C10-C11-F12 -91° | 1.56 |

O=C(O)C[C@@H](Br)CC(F)(F)F

| conformer | shape | ΔE (kcal/mol) |
| --- | --- | --- |
| 1 | O1-C2-O3-H12 -1°; O1-C2-C4-C5 -17°; C2-C4-C5-Br6 -66°; C4-C5-C7-C8 61°; C5-C7-C8-F9 170° | 0.00 |
| 2 | O1-C2-O3-H12 1°; O1-C2-C4-C5 29°; C2-C4-C5-Br6 69°; C4-C5-C7-C8 73°; C5-C7-C8-F9 -67° | 0.00 |
| 3 | O1-C2-O3-H12 -1°; O1-C2-C4-C5 -7°; C2-C4-C5-Br6 168°; C4-C5-C7-C8 169°; C5-C7-C8-F9 -168° | 0.45 |
| 4 | O1-C2-O3-H12 1°; O1-C2-C4-C5 -135°; C2-C4-C5-Br6 59°; C4-C5-C7-C8 67°; C5-C7-C8-F9 169° | 0.52 |
| 5 | O1-C2-O3-H12 0°; O1-C2-C4-C5 -25°; C2-C4-C5-Br6 151°; C4-C5-C7-C8 66°; C5-C7-C8-F9 58° | 1.08 |